**Electron affinities of radicals (calculated, gas phase, 298.15 K, from a machine-learned potential, ±0.5 kcal/mol)**

radical           anion              electron affinity (kcal/mol)
[NH]C1=CC2CCC1C2  [NH-]C1=CC2CCC1C2  26.8
[O]C1=CC2CCC1C2   [O-]C1=CC2CCC1C2   37.9
[O]CC1=CC2CCC1C2  [O-]CC1=CC2CCC1C2  46.0